Enthalpies of isomers (calculated, gas phase, 298.15 K, machine-learned potential, ±1.5 kJ/mol)

**CH3N5S**

| isomer | enthalpy above the lowest of these (kJ/mol) |
| --- | --- |
| NNc1nnsn1 | 0.0 |
| NNc1nnns1 | 57.2 |

**C5H5ClOS**

| isomer | enthalpy above the lowest of these (kJ/mol) |
| --- | --- |
| O[C@H](Cl)c1cccs1 | 0.0 |
| COc1cscc1Cl | 54.8 |
| C=C/C=C(\Cl)C(=O)S | 61.9 |
| CSc1ccc(Cl)o1 | 62.7 |
| COc1ccc(Cl)s1 | 72.3 |